Calculated deprotonation enthalpies of CC(=O)Nc1cccc(CCCO)c1 (gas phase, 298.15 K, from a machine-learned potential, ±2 kJ/mol)

ion formed	atom	deprotonation enthalpy (kJ/mol)
CC(=O)[N-]c1cccc(CCCO)c1	N	1430.2
[CH2-]C(=O)Nc1cccc(CCCO)c1	C	1506.3
CC(=O)Nc1cccc(CCC[O-])c1	O	1553.0